**Conformers (computed, gas phase, atoms numbered as in the SMILES, hydrogens last, from a machine-learned potential, ±0.4 kJ/mol)**

**CCc1cc(Cc2ccccc2)no1**

conformer	shape	relative energy (kJ/mol)
1	C1-C2-C3-C4 0°; C4-C5-C6-C7 61°; C5-C6-C7-C8 60°	0.0
2	C1-C2-C3-C4 117°; C4-C5-C6-C7 -62°; C5-C6-C7-C8 -65°	0.7
3	C1-C2-C3-C4 -116°; C4-C5-C6-C7 -61°; C5-C6-C7-C8 -59°	0.7

**CN(C)c1cc(-c2ccc(C(F)(F)F)cc2)on1**

conformer	shape	relative energy (kJ/mol)
1	C1-N2-C4-C5 32°; C5-C6-C7-C8 -180°; C9-C10-C11-F12 -29°	0.0
2	C1-N2-C4-C5 172°; C5-C6-C7-C8 169°; C9-C10-C11-F12 -73°	0.2

**CN(C)c1cc(B(O)O)no1**

conformer	shape	relative energy (kJ/mol)
1	C1-N2-C4-C5 -13°; C5-C6-B7-O8 -1°; C6-B7-O8-H19 180°; C6-B7-O9-H20 0°	0.0
2	C1-N2-C4-C5 -13°; C5-C6-B7-O8 -1°; C6-B7-O8-H19 -1°; C6-B7-O9-H20 0°	11.6
3	C1-N2-C4-C5 153°; C5-C6-B7-O8 2°; C6-B7-O8-H19 0°; C6-B7-O9-H20 -180°	21.9

**CN(C)c1cc(C(N)=O)on1**

conformer	shape	relative energy (kJ/mol)
1	C1-N2-C4-C5 171°; C5-C6-C7-N8 179°; C6-C7-N8-H19 1°	0.0
2	C1-N2-C4-C5 34°; C5-C6-C7-N8 20°; C6-C7-N8-H19 173°	20.2

**CN(C)c1cc(C2CCC2)no1**

conformer	shape	relative energy (kJ/mol)
1	C1-N2-C4-C5 14°; C5-C6-C7-C8 -48°	0.0
2	C1-N2-C4-C5 -153°; C5-C6-C7-C8 -180°	1.3
3	C1-N2-C4-C5 153°; C5-C6-C7-C8 179°	1.4
4	C1-N2-C4-C5 -154°; C5-C6-C7-C8 119°	3.4
5	C1-N2-C4-C5 -14°; C5-C6-C7-C8 -78°	3.6

**CN(C)c1cc([C@H]2CO2)no1**

conformer	shape	relative energy (kJ/mol)
1	C1-N2-C4-C5 -154°; C5-C6-C7-C8 -40°	0.0
2	C1-N2-C4-C5 154°; C5-C6-C7-C8 -39°	0.3